Distorted molecules, computed forces (eV/Å, ±0.009) and positions (Å). Atoms in the order of the SMILES, hydrogens last

Cc1ccc([C@@H]2C=C(OC(F)(F)F)C2)cc1

Energy above the relaxed shape: 8.864 eV

C1: force (-4.306, -2.331, 2.873); at (2.533, -3.360, 1.746)
C2: force (-3.343, 3.213, -0.024); at (1.927, -2.301, 1.035)
C3: force (-11.778, 7.602, 0.824); at (2.449, -1.726, -0.056)
C4: force (-2.330, -2.704, 3.899); at (2.044, -0.538, -0.742)
C5: force (0.840, -5.637, 2.947); at (0.849, 0.031, -0.350)
C6: force (-0.612, 9.337, -5.082); at (0.131, 0.939, -1.041)
C7: force (-5.018, -5.391, -6.876); at (-0.646, 2.182, -0.214)
C8: force (15.536, -4.386, 1.143); at (-1.955, 1.886, -1.026)
O9: force (-8.077, 3.667, 1.261); at (-3.109, 2.183, -1.011)
C10: force (-2.006, 0.981, -8.506); at (-3.396, 3.236, -0.037)
F11: force (-1.507, -1.018, 0.730); at (-2.659, 4.328, -0.386)
F12: force (0.131, -1.035, 4.990); at (-3.147, 2.879, 1.086)
F13: force (2.076, 0.741, 1.962); at (-4.735, 3.398, -0.389)
C14: force (0.372, 0.897, 6.482); at (-1.249, 0.699, -2.023)
C15: force (-2.251, 0.549, 1.194); at (0.150, -0.653, 0.675)
C16: force (-2.686, -1.981, 2.673); at (0.688, -1.703, 1.411)
H17: force (2.959, -0.837, -1.266); at (3.446, -3.739, 1.552)
H18: force (0.329, 0.306, 0.242); at (2.465, -3.173, 2.814)
H19: force (1.258, 0.286, -0.065); at (1.744, -4.181, 1.685)
H20: force (15.421, -6.106, -3.658); at (3.223, -2.054, -0.169)
H21: force (2.242, 1.376, -3.084); at (2.525, -0.176, -1.530)
H22: force (-3.347, -0.989, 1.065); at (1.170, 1.484, -1.711)
H23: force (0.753, 1.521, 1.825); at (-0.452, 2.877, 0.507)
H24: force (0.363, 0.086, -1.768); at (-1.234, 1.055, -2.999)
H25: force (-0.053, 1.088, -0.806); at (-1.588, -0.344, -1.776)
H26: force (2.634, -1.210, 0.207); at (-0.960, -0.226, 0.820)
H27: force (2.399, 1.972, -3.182); at (-0.054, -2.286, 2.406)

Cc1ccc(/C(=C\CO)C2CC2)cc1

Energy above the relaxed shape: 0.272 eV

C1: force (0.004, 0.019, 0.018); at (3.156, 1.902, -2.069)
C2: force (0.023, -0.001, 0.002); at (2.017, 1.235, -1.352)
C3: force (-0.037, 0.011, 0.004); at (0.697, 1.455, -1.739)
C4: force (0.006, -0.006, 0.000); at (-0.356, 0.815, -1.095)
C5: force (-0.122, -0.235, -0.081); at (-0.117, -0.068, -0.042)
C6: force (-1.277, -1.683, 0.091); at (-1.241, -0.752, 0.653)
C7: force (4.904, 3.346, -2.868); at (-1.791, -1.964, 0.270)
C8: force (-0.807, -0.126, 0.867); at (-1.217, -2.702, -0.946)
O9: force (0.066, -0.061, -0.117); at (-0.749, -3.993, -0.559)
C10: force (0.080, 0.141, 0.012); at (-1.827, -0.087, 1.844)
C11: force (0.002, 0.010, 0.020); at (-1.972, 1.415, 1.903)
C12: force (-0.028, 0.012, 0.040); at (-0.977, 0.730, 2.787)
C13: force (-0.011, -0.007, 0.008); at (1.204, -0.285, 0.353)
C14: force (0.012, 0.000, 0.010); at (2.253, 0.356, -0.295)
H15: force (-0.008, -0.005, -0.004); at (3.997, 2.071, -1.400)
H16: force (0.007, -0.012, -0.016); at (3.509, 1.284, -2.895)
H17: force (-0.001, -0.002, -0.001); at (2.850, 2.862, -2.482)
H18: force (0.004, -0.010, 0.010); at (0.488, 2.136, -2.555)
H19: force (-0.011, -0.003, -0.002); at (-1.374, 0.995, -1.415)
H20: force (-2.751, -1.520, 1.872); at (-2.540, -2.387, 0.777)
H21: force (-0.094, 0.143, 0.233); at (-0.436, -2.146, -1.468)
H22: force (0.031, -0.053, -0.101); at (-2.023, -2.895, -1.653)
H23: force (0.005, 0.016, 0.008); at (-0.084, -3.862, 0.120)
H24: force (0.012, 0.017, 0.001); at (-2.627, -0.650, 2.306)
H25: force (0.007, 0.009, 0.005); at (-2.875, 1.805, 2.347)
H26: force (-0.013, -0.002, 0.000); at (-1.582, 1.983, 1.072)
H27: force (0.005, 0.007, -0.005); at (-1.196, 0.648, 3.840)
H28: force (0.006, -0.005, -0.004); at (0.067, 0.851, 2.541)
H29: force (-0.002, 0.000, -0.006); at (1.408, -0.962, 1.172)
H30: force (-0.011, 0.002, 0.002); at (3.271, 0.171, 0.025)

NCc1cc(Oc2ccccc2)on1

Energy above the relaxed shape: 0.534 eV

N1: force (0.513, 1.471, 1.042); at (-2.217, -1.712, -2.634)
C2: force (-1.311, -1.213, -1.417); at (-2.862, -0.438, -2.205)
C3: force (0.539, 0.018, -0.216); at (-2.405, -0.048, -0.875)
C4: force (-0.658, 0.845, 0.959); at (-1.036, 0.013, -0.445)
C5: force (0.813, -1.047, -0.074); at (-1.217, 0.512, 0.830)
O6: force (-1.274, 0.190, -0.641); at (-0.368, 0.764, 1.867)
C7: force (0.031, -2.313, 0.485); at (0.969, 0.630, 1.567)
C8: force (0.598, 3.914, -1.502); at (1.709, 1.680, 1.204)
C9: force (-1.886, -0.029, 0.800); at (3.091, 1.542, 0.889)
C10: force (1.865, 1.236, -0.987); at (3.647, 0.302, 1.063)
C11: force (-0.202, -0.960, 0.366); at (2.892, -0.763, 1.440)
C12: force (-2.293, 0.423, 0.418); at (1.568, -0.643, 1.704)
O13: force (-0.478, 0.720, 0.420); at (-2.494, 0.615, 1.152)
N14: force (1.501, -0.254, 0.554); at (-3.305, 0.310, 0.008)
H15: force (-0.403, -0.091, -1.524); at (-2.488, -1.957, -3.542)
H16: force (-0.260, -0.431, 0.738); at (-2.514, -2.474, -2.068)
H17: force (0.801, 0.057, 0.217); at (-3.982, -0.501, -2.212)
H18: force (0.305, -0.067, 0.008); at (-2.631, 0.337, -2.937)
H19: force (-0.509, 0.000, 0.124); at (-0.107, -0.180, -0.972)
H20: force (0.962, -1.784, 0.357); at (1.186, 2.700, 1.056)
H21: force (0.339, 0.300, -0.136); at (3.641, 2.398, 0.570)
H22: force (-0.269, -0.210, 0.154); at (4.707, 0.195, 0.833)
H23: force (0.571, -1.099, 0.127); at (3.340, -1.706, 1.538)
H24: force (0.703, 0.324, -0.271); at (0.899, -1.458, 2.030)

C#CC/C=C\c1cccc([C@@H]2CO2)c1

Energy above the relaxed shape: 9.423 eV

C1: force (2.352, 1.583, -1.803); at (3.457, 1.836, 0.648)
C2: force (-1.423, 0.711, 0.507); at (2.769, 1.129, 1.347)
C3: force (-0.367, -4.857, -1.737); at (1.758, 0.602, 2.293)
C4: force (19.354, 3.282, 9.001); at (0.415, 1.342, 2.553)
C5: force (-19.960, -0.223, -7.724); at (-0.600, 1.158, 2.069)
C6: force (-0.513, -3.783, -1.645); at (-1.144, 0.409, 0.935)
C7: force (12.820, -0.167, -15.431); at (-2.520, -0.378, 1.055)
C8: force (-11.461, 1.382, 12.316); at (-2.564, -1.210, -0.087)
C9: force (2.721, -5.248, -9.509); at (-1.755, -1.378, -0.979)
C10: force (3.115, 5.633, 3.476); at (-0.560, -0.912, -1.161)
C11: force (5.254, -0.942, -8.274); at (0.316, -0.988, -2.222)
C12: force (-3.801, -1.850, 6.137); at (-0.127, -0.885, -3.800)
O13: force (0.058, 1.547, 2.132); at (0.129, -2.181, -3.285)
C14: force (0.092, 0.287, 2.029); at (-0.258, 0.095, -0.180)
H15: force (-2.090, -1.776, 1.670); at (4.218, 2.460, 0.014)
H16: force (-1.270, 0.865, -0.154); at (2.386, 0.222, 3.148)
H17: force (1.268, 3.245, 1.174); at (1.358, -0.569, 1.811)
H18: force (-0.677, -0.557, -0.574); at (0.620, 2.103, 3.343)
H19: force (1.833, -1.151, -0.083); at (-1.511, 1.840, 2.403)
H20: force (-6.833, 2.749, 13.290); at (-2.803, -0.151, 1.837)
H21: force (0.938, -0.117, -1.506); at (-3.518, -1.779, 0.085)
H22: force (-0.248, -0.633, -0.595); at (-2.054, -2.085, -1.721)
H23: force (-3.548, -1.409, 1.632); at (1.516, -0.602, -2.354)
H24: force (1.241, -0.018, -1.176); at (-1.225, -0.639, -3.743)
H25: force (2.036, 1.745, -2.658); at (0.548, -0.699, -4.512)
H26: force (-0.892, -0.296, -0.495); at (0.752, 0.559, -0.104)